Electron affinities of radicals, calculated (isolated molecules, 298.15 K, ±0.02 eV)

radical: anion, electron affinity (eV)
CC(C)[CH]C(=O)N(C)CF: CC(C)[CH-]C(=O)N(C)CF, 1.772
CN(C)c1nccc(C[NH])n1: CN(C)c1nccc(C[NH-])n1, 1.183
[CH2]C(=O)n1ncnc1O: [CH2-]C(=O)n1ncnc1O, 3.067
CC(=O)n1ncnc1[O]: CC(=O)n1ncnc1[O-], 3.448
[CH2]S(=O)(=O)c1cc(C(=O)OC)c(C)o1: [CH2-]S(=O)(=O)c1cc(C(=O)OC)c(C)o1, 2.596
C=CCc1ccnc(C([O])=O)n1: C=CCc1ccnc(C(=O)[O-])n1, 3.632